Geometry and vibrations of SC[C@@H](c1ccccc1)[C@@]12CCCC[C@H]1CCSC2, C17H24S2, calculated (gas phase, Å, at the energy minimum):

43
SC[C@@H](c1ccccc1)[C@@]12CCCC[C@H]1CCSC2 C17H24S2
S 1.82 2.74 1.36
C 1.40 1.43 0.17
C 0.27 0.52 0.66
C -0.99 1.33 0.90
C -1.49 2.23 -0.05
C -2.63 2.98 0.20
C -3.30 2.85 1.42
C -2.80 1.97 2.38
C -1.66 1.23 2.12
C -0.01 -0.79 -0.15
C -0.83 -0.59 -1.44
C -0.04 -0.02 -2.62
C 1.16 -0.90 -2.94
C 2.05 -1.10 -1.72
C 1.25 -1.62 -0.52
C 2.13 -1.95 0.68
C 1.42 -2.89 1.65
S -0.12 -2.20 2.31
C -0.88 -1.70 0.75
H 0.62 3.31 1.41
H 1.20 1.88 -0.80
H 2.33 0.87 0.09
H 0.59 0.18 1.64
H -0.99 2.35 -1.00
H -3.00 3.66 -0.54
H -4.18 3.44 1.62
H -3.30 1.88 3.33
H -1.27 0.56 2.88
H -1.20 -1.57 -1.75
H -1.71 0.02 -1.23
H 0.31 1.00 -2.40
H -0.70 0.06 -3.49
H 1.73 -0.49 -3.77
H 0.79 -1.88 -3.27
H 2.56 -0.17 -1.50
H 2.83 -1.83 -1.95
H 0.84 -2.58 -0.86
H 3.04 -2.45 0.33
H 2.45 -1.05 1.21
H 1.20 -3.83 1.16
H 2.04 -3.10 2.52
H -1.81 -1.20 1.02
H -1.14 -2.60 0.19

Vibrational wavenumbers, cm⁻¹: 39, 62, 66, 83, 118, 137, 147, 183, 197, 212, 242, 258, 263, 288, 303, 332, 335, 358, 401, 416, 429, 449, 474, 494, 523, 539, 593, 615, 628, 684, 705, 719, 741, 766, 775, 786, 819, 840, 841, 854, 868, 877, 903, 931, 940, 973, 984, 994, 999, 1007, 1009, 1016, 1024, 1051, 1056, 1068, 1093, 1105, 1112, 1115, 1133, 1148, 1162, 1173, 1181, 1203, 1206, 1210, 1230, 1242, 1264, 1272, 1293, 1300, 1312, 1320, 1334, 1337, 1348, 1357, 1370, 1379, 1386, 1390, 1396, 1405, 1410, 1465, 1474, 1478, 1487, 1490, 1494, 1496, 1502, 1512, 1532, 1629, 1650, 2702, 2951, 3006, 3017, 3022, 3034, 3038, 3038, 3041, 3057, 3073, 3077, 3082, 3087, 3091, 3098, 3106, 3108, 3152, 3170, 3173, 3186, 3194, 3206
Zero-point energy: 984.1 kJ/mol
Entropy at 298.15 K (vibrations below 60 cm^-1 counted as 60): 557.5 J/(mol K)
Rotational constants (GHz): 0.407, 0.266, 0.238